# Vibrations of CC(=O)NC[C@@](O)(C#N)CCO, C7H12N2O3, calculated (isolated molecules, harmonic)

Vibrational wavenumbers, cm⁻¹: 26, 51, 56, 77, 113, 154, 171, 190, 236, 268, 275, 299, 336, 377, 418, 462, 483, 499, 587, 621, 630, 673, 703, 732, 831, 884, 937, 976, 1013, 1035, 1065, 1102, 1108, 1140, 1155, 1178, 1248, 1275, 1301, 1327, 1339, 1383, 1393, 1411, 1466, 1475, 1480, 1482, 1492, 1498, 1531, 1573, 1722, 2278, 3027, 3056, 3062, 3072, 3073, 3114, 3145, 3157, 3163, 3536, 3662, 3859
Zero-point energy: 517.1 kJ/mol
Entropy at 298.15 K (vibrations below 60 cm^-1 counted as 60): 482.5 J/(mol K)
Rotational constants (GHz): 1.609, 0.564, 0.548